A relaxed molecule, calculated positions (Å). Atoms in the order of the SMILES, hydrogens last

O=C1CCC[C@H]1CCO:

Double bond: O1=C2

{"atoms": ["O", "C", "C", "C", "C", "C", "C", "C", "O", "H", "H", "H", "H", "H", "H", "H", "H", "H", "H", "H", "H"],
 "positions": [[0.12, -1.9, -0.96], [-0.49, -1.02, -0.39], [-1.88, -1.18, 0.18], [-2.31, 0.24, 0.54], [-0.99, 0.92, 0.91], [0.01, 0.4, -0.12], [1.47, 0.56, 0.26], [2.49, 0.32, -0.85], [2.77, -1.03, -1.1], [-1.79, -1.79, 1.08], [-2.53, -1.71, -0.51], [-2.75, 0.73, -0.33], [-3.05, 0.28, 1.34], [-0.68, 0.6, 1.91], [-1.05, 2.01, 0.92], [-0.17, 0.93, -1.07], [1.71, -0.09, 1.1], [1.59, 1.59, 0.61], [2.15, 0.83, -1.76], [3.44, 0.78, -0.56], [1.92, -1.49, -1.22]]}